Conformers, calculated (isolated molecules, atoms numbered as in the SMILES, hydrogens last, machine-learned potential, ±0.1 kcal/mol)

CC(=O)N[C@@H](C=O)/C=C/c1ccc([N+](=O)[O-])cc1

conformer: shape | ΔE (kcal/mol)
1: C1-C2-N4-C5 -175°; C2-N4-C5-C6 156°; N4-C5-C6-O7 4°; N4-C5-C8-C9 114°; C8-C9-C10-C11 163° | 0.00
2: C1-C2-N4-C5 -174°; C2-N4-C5-C6 155°; N4-C5-C6-O7 5°; N4-C5-C8-C9 117°; C8-C9-C10-C11 9° | 0.18
3: C1-C2-N4-C5 -170°; C2-N4-C5-C6 93°; N4-C5-C6-O7 12°; N4-C5-C8-C9 -107°; C8-C9-C10-C11 13° | 2.44
4: C1-C2-N4-C5 -176°; C2-N4-C5-C6 -52°; N4-C5-C6-O7 160°; N4-C5-C8-C9 13°; C8-C9-C10-C11 21° | 2.76
5: C1-C2-N4-C5 178°; C2-N4-C5-C6 87°; N4-C5-C6-O7 132°; N4-C5-C8-C9 111°; C8-C9-C10-C11 160° | 3.44

CC(=O)N[C@@H](C=O)/C=C\c1ccc([N+](=O)[O-])cc1

1: C1-C2-N4-C5 -176°; C2-N4-C5-C6 160°; N4-C5-C6-O7 5°; N4-C5-C8-C9 136°; C8-C9-C10-C11 132° | 0.00
2: C1-C2-N4-C5 -179°; C2-N4-C5-C6 160°; N4-C5-C6-O7 5°; N4-C5-C8-C9 136°; C8-C9-C10-C11 134° | 0.01
3: C1-C2-N4-C5 173°; C2-N4-C5-C6 101°; N4-C5-C6-O7 143°; N4-C5-C8-C9 44°; C8-C9-C10-C11 36° | 2.47
4: C1-C2-N4-C5 179°; C2-N4-C5-C6 171°; N4-C5-C6-O7 6°; N4-C5-C8-C9 -23°; C8-C9-C10-C11 120° | 2.53
5: C1-C2-N4-C5 -172°; C2-N4-C5-C6 -56°; N4-C5-C6-O7 163°; N4-C5-C8-C9 131°; C8-C9-C10-C11 47° | 2.71